Calculated electron affinities of radicals (isolated molecules, 298.15 K, ±0.6 kcal/mol)

radical,anion,electron affinity (kcal/mol)
[CH2]C(=O)NCP(C)c1cccc(C)c1[N+](=O)[O-],[CH2-]C(=O)NCP(C)c1cccc(C)c1[N+](=O)[O-],44.3
CN(C)COC(=O)[C](N)S(C)(=O)=O,CN(C)COC(=O)[C-](N)S(C)(=O)=O,53.0
[CH2]C(=O)Oc1ccc2ccc(C)nc2c1,[CH2-]C(=O)Oc1ccc2ccc(C)nc2c1,53.4
C#CCC(Cl)CC[S],C#CCC(Cl)CC[S-],55.9
[O]N=Cc1ccnc(B(O)O)n1,[O-]N=Cc1ccnc(B(O)O)n1,59.4
CS(=O)(=O)C(O)C(=O)O[CH]C(=O)O,CS(=O)(=O)C(O)C(=O)O[CH-]C(=O)O,61.1
[CH2]S(=O)(=O)C(N)C(=O)OCN(C)C,[CH2-]S(=O)(=O)C(N)C(=O)OCN(C)C,61.9
CC(=O)[N]CP(C)c1cccc(C)c1[N+](=O)[O-],CC(=O)[N-]CP(C)c1cccc(C)c1[N+](=O)[O-],67.3
CS(=O)(=O)[C](O)C(=O)OCC(=O)O,CS(=O)(=O)[C-](O)C(=O)OCC(=O)O,72.4
[O]B(O)c1nccc(C=NO)n1,[O-]B(O)c1nccc(C=NO)n1,73.5
[CH2]S(=O)(=O)C(O)C(=O)OCC(=O)O,[CH2-]S(=O)(=O)C(O)C(=O)OCC(=O)O,77.0
[C]#CCC(Cl)CCS,[C-]#CCC(Cl)CCS,78.9
[C]#CCOc1cccc(C(=O)O)c1,[C-]#CCOc1cccc(C(=O)O)c1,81.0
C1=NN=C(N=CC2(Sc3ccn[nH]3)CCCCCC2)[N]1,C(=Nc1nnc[n-]1)C1(Sc2ccn[nH]2)CCCCCC1,84.4
C#CCOc1cccc(C([O])=O)c1,C#CCOc1cccc(C(=O)[O-])c1,85.3
C1=N[N]C(SC2(C=Nc3nnc[nH]3)CCCCCC2)=C1,C(=Nc1nnc[nH]1)C1(Sc2ccn[n-]2)CCCCCC1,86.4
[O]B(O)c1ncns1,[O-]B(O)c1ncns1,88.0
CS(=O)(=O)C(O)C(=O)OCC([O])=O,CS(=O)(=O)C(O)C(=O)OCC(=O)[O-],102.6